**Computed reaction enthalpies from bond strengths (gas phase, 298.15 K, bond dissociation enthalpies in kJ/mol, ±2 kJ/mol)**

CC(=O)C(C)CC(=O)O + BrBr -> CC(=O)C(C)CBr + O=C(O)Br
Broken: C-C in CC(=O)C(C)CC(=O)O 399.4, Br-Br in BrBr 192.5
Formed: C-Br in CC(=O)C(C)CBr 301.2, C-Br in O=C(O)Br 287.7
ΔH = 591.9 - 588.9 = 3.0 kJ/mol

CC(C)CC(=O)CO + [H][H] -> CCC + CC(=O)CO
Broken: C-C in CC(C)CC(=O)CO 345.7, H-H in [H][H] 435.4
Formed: C-H in CCC 411.8, C-H in CC(=O)CO 403.4
ΔH = 781.1 - 815.2 = -34.1 kJ/mol

CC(=O)CC(C)(C)Cl + BrBr -> CC(C)(Cl)CC(=O)Br + CBr
Broken: C-C in CC(=O)CC(C)(C)Cl 353.1, Br-Br in BrBr 192.5
Formed: C-Br in CC(C)(Cl)CC(=O)Br 288.4, C-Br in CBr 293.5
ΔH = 545.6 - 581.9 = -36.3 kJ/mol

OC1CNC(O)C1 + C -> CC1CC(O)CN1 + O
Broken: C-O in OC1CNC(O)C1 391.1, C-H in C 438.0
Formed: C-C in CC1CC(O)CN1 345.5, O-H in O 496.4
ΔH = 829.1 - 841.9 = -12.8 kJ/mol